Calculated conformers of COC(=O)C[C@H](CO)[Si](C)(C)C (gas phase, atoms numbered as in the SMILES, hydrogens last, ±0.4 kJ/mol)

conformer	shape	ΔE (kJ/mol)
1	C1-O2-C3-O4 1°; O2-C3-C5-C6 168°; C3-C5-C6-C7 -78°; C5-C6-C7-O8 48°; C6-C7-O8-H21 44°; hydrogen bond O8-H···O4 2.17 Å	0.00
2	C1-O2-C3-O4 1°; O2-C3-C5-C6 -176°; C3-C5-C6-C7 -64°; C5-C6-C7-O8 91°; C6-C7-O8-H21 -47°; hydrogen bond O8-H···O4 1.88 Å	3.24
3	C1-O2-C3-O4 -1°; O2-C3-C5-C6 167°; C3-C5-C6-C7 -70°; C5-C6-C7-O8 -70°; C6-C7-O8-H21 173°	3.25
4	C1-O2-C3-O4 -2°; O2-C3-C5-C6 -92°; C3-C5-C6-C7 -67°; C5-C6-C7-O8 73°; C6-C7-O8-H21 -71°; hydrogen bond O8-H···O4 2.00 Å	3.32
5	C1-O2-C3-O4 0°; O2-C3-C5-C6 -167°; C3-C5-C6-C7 68°; C5-C6-C7-O8 55°; C6-C7-O8-H21 65°	6.20